# Calculated conformers of COCC[P@@H]P(C)C (gas phase, atoms numbered as in the SMILES, hydrogens last, ±0.4 kJ/mol)

conformer: shape | relative energy (kJ/mol)
1: C1-O2-C3-C4 178°; O2-C3-C4-P5 -60°; C3-C4-P5-P6 94°; C4-P5-P6-C7 -107° | 0.00
2: C1-O2-C3-C4 180°; O2-C3-C4-P5 178°; C3-C4-P5-P6 -62°; C4-P5-P6-C7 172° | 2.69
3: C1-O2-C3-C4 -179°; O2-C3-C4-P5 -177°; C3-C4-P5-P6 -53°; C4-P5-P6-C7 93° | 2.99
4: C1-O2-C3-C4 177°; O2-C3-C4-P5 -64°; C3-C4-P5-P6 -59°; C4-P5-P6-C7 164° | 3.57
5: C1-O2-C3-C4 180°; O2-C3-C4-P5 -178°; C3-C4-P5-P6 -175°; C4-P5-P6-C7 72° | 4.69